Bond lengths and angles (calculated, gas phase, atoms numbered as in the SMILES, hydrogens last)

O=C(/C=C/O)OCF:

bond: length (Å)
O1=C2: 1.203
C2-C3: 1.461
C3=C4: 1.338
C4-O5: 1.342
C2-O6: 1.370
O6-C7: 1.397
C7-F8: 1.367

angle: value (degrees)
O1-C2-C3: 126.8
O1-C2-O6: 123.1
C3-C2-O6: 110.0
C2-C3-C4: 118.7
C3-C4-O5: 126.2
C2-O6-C7: 115.3
O6-C7-F8: 109.3

OB(O)COCCCl:

bond: length (Å)
O1-B2: 1.358
B2-O3: 1.357
B2-C4: 1.580
C4-O5: 1.425
O5-C6: 1.409
C6-C7: 1.510
C7-Cl8: 1.780

angle: value (degrees)
O1-B2-O3: 120.6
O1-B2-C4: 118.9
O3-B2-C4: 120.5
B2-C4-O5: 108.0
C4-O5-C6: 112.5
O5-C6-C7: 107.1
C6-C7-Cl8: 109.5

COc1ccc([C@@H](Br)CCCC(C)=O)cc1:

bond: length (Å)
C1-O2: 1.415
O2-C3: 1.357
C3:C4: 1.391
C4:C5: 1.396
C5:C6: 1.388
C6-C7: 1.496
C7-Br8: 1.981
C7-C9: 1.522
C9-C10: 1.532
C10-C11: 1.523
C11-C12: 1.513
C12-C13: 1.506
C12=O14: 1.212
C6:C15: 1.400
C15:C16: 1.381
C16:C3: 1.399

angle: value (degrees)
C1-O2-C3: 117.0
O2-C3-C4: 124.6
O2-C3-C16: 115.7
C4-C3-C16: 119.8
C3-C4-C5: 119.2
C4-C5-C6: 121.6
C5-C6-C7: 120.3
C5-C6-C15: 118.3
C7-C6-C15: 121.4
C6-C7-Br8: 108.4
C6-C7-C9: 116.2
Br8-C7-C9: 108.1
C7-C9-C10: 114.1
C9-C10-C11: 117.0